Bond dissociation enthalpy by substituent (calculated, isolated molecules, 298.15 K, from a machine-learned potential, ±0.02 eV)

| substituent | molecule | product | bond dissociation enthalpy (eV) |
| --- | --- | --- | --- |
| methoxy | COC(=O)CB(O)O | CO[C]=O + [CH2]B(O)O | 4.100 |
| H | O=CCB(O)O | [CH]=O + [CH2]B(O)O | 3.631 |
| chloromethyl | O=C(CCl)CB(O)O | O=[C]CCl + [CH2]B(O)O | 3.649 |
| cyanomethyl | N#CCC(=O)CB(O)O | N#CC[C]=O + [CH2]B(O)O | 3.723 |
| 4-nitrophenyl | O=C(CB(O)O)c1ccc([N+](=O)[O-])cc1 | O=[C]c1ccc([N+](=O)[O-])cc1 + [CH2]B(O)O | 3.706 |

| substituent | molecule | product | bond dissociation enthalpy (eV) |
| --- | --- | --- | --- |
| acetamido | CC(=O)NN1CCC(Cc2ccccc2)CC1 | CC(=O)NN1CC[C](Cc2ccccc2)CC1 + [H] | 4.251 |
| methylsulfonyl | CS(=O)(=O)N1CCC(Cc2ccccc2)CC1 | CS(=O)(=O)N1CC[C](Cc2ccccc2)CC1 + [H] | 4.253 |
| formyl | O=CN1CCC(Cc2ccccc2)CC1 | O=CN1CC[C](Cc2ccccc2)CC1 + [H] | 4.171 |
| carbamoyl | NC(=O)N1CCC(Cc2ccccc2)CC1 | NC(=O)N1CC[C](Cc2ccccc2)CC1 + [H] | 4.236 |
| nitro | O=[N+]([O-])N1CCC(Cc2ccccc2)CC1 | O=[N+]([O-])N1CC[C](Cc2ccccc2)CC1 + [H] | 4.161 |

| substituent | molecule | product | bond dissociation enthalpy (eV) |
| --- | --- | --- | --- |
| methoxycarbonyl | C#CCC(N)CC(=O)OC | C#CC[CH]CC(=O)OC + [NH2] | 3.864 |
| carboxy | C#CCC(N)CC(=O)O | C#CC[CH]CC(=O)O + [NH2] | 3.856 |
| formyl | C#CCC(N)CC=O | C#CC[CH]CC=O + [NH2] | 3.836 |
| hydroxy | C#CCC(N)CO | C#CC[CH]CO + [NH2] | 3.914 |
| nitro | C#CCC(N)C[N+](=O)[O-] | C#CC[CH]C[N+](=O)[O-] + [NH2] | 3.778 |